Calculated conformers (isolated molecules, atoms numbered as in the SMILES, hydrogens last, from a machine-learned potential, ±0.004 eV):

CC#CC=C=CCC:

| conformer | shape | relative energy (eV) |
| --- | --- | --- |
| 1 | C5-C6-C7-C8 0° | 0.000 |
| 2 | C5-C6-C7-C8 116° | 0.018 |
| 3 | C5-C6-C7-C8 120° | 0.018 |
| 4 | C5-C6-C7-C8 -118° | 0.020 |
| 5 | C5-C6-C7-C8 119° | 0.020 |

CC#CC=C=CCC(=O)O:

| conformer | shape | relative energy (eV) |
| --- | --- | --- |
| 1 | C5-C6-C7-C8 132°; C6-C7-C8-O9 12°; C7-C8-O10-H18 -178° | 0.000 |
| 2 | C5-C6-C7-C8 -130°; C6-C7-C8-O9 -11°; C7-C8-O10-H18 178° | 0.000 |
| 3 | C5-C6-C7-C8 132°; C6-C7-C8-O9 10°; C7-C8-O10-H18 -179° | 0.000 |
| 4 | C5-C6-C7-C8 132°; C6-C7-C8-O9 14°; C7-C8-O10-H18 -178° | 0.003 |
| 5 | C5-C6-C7-C8 -131°; C6-C7-C8-O9 -10°; C7-C8-O10-H18 179° | 0.004 |

CC#CC=C=CCF:

| conformer | shape | relative energy (eV) |
| --- | --- | --- |
| 1 | C5-C6-C7-F8 -121° | 0.000 |
| 2 | C5-C6-C7-F8 -122° | 0.000 |

CC#CC=C=CCN:

| conformer | shape | relative energy (eV) |
| --- | --- | --- |
| 1 | C5-C6-C7-N8 114°; C6-C7-N8-H16 62° | 0.000 |
| 2 | C5-C6-C7-N8 -121°; C6-C7-N8-H16 -176° | 0.005 |
| 3 | C5-C6-C7-N8 116°; C6-C7-N8-H16 61° | 0.005 |
| 4 | C5-C6-C7-N8 -121°; C6-C7-N8-H16 66° | 0.005 |
| 5 | C5-C6-C7-N8 124°; C6-C7-N8-H16 -180° | 0.077 |